Calculated conformers (isolated molecules, atoms numbered as in the SMILES, hydrogens last, ±0.1 kcal/mol)

CC(=O)Nc1nc(S)cc(C(C)C)n1

| conformer | shape | energy above the lowest (kcal/mol) |
| --- | --- | --- |
| 1 | C1-C2-N4-C5 0°; C2-N4-C5-N6 -180°; N6-C7-S8-H19 0°; C9-C10-C11-C12 119° | 0.00 |
| 2 | C1-C2-N4-C5 0°; C2-N4-C5-N6 0°; N6-C7-S8-H19 0°; C9-C10-C11-C12 118° | 0.34 |
| 3 | C1-C2-N4-C5 1°; C2-N4-C5-N6 -1°; N6-C7-S8-H19 179°; C9-C10-C11-C12 118° | 0.93 |
| 4 | C1-C2-N4-C5 0°; C2-N4-C5-N6 180°; N6-C7-S8-H19 0°; C9-C10-C11-C12 -62° | 1.12 |
| 5 | C1-C2-N4-C5 0°; C2-N4-C5-N6 1°; N6-C7-S8-H19 0°; C9-C10-C11-C12 -62° | 1.16 |

CC(=O)Oc1cc(C(C)=O)nc(C)n1

| conformer | shape | energy above the lowest (kcal/mol) |
| --- | --- | --- |
| 1 | C1-C2-O4-C5 -179°; C2-O4-C5-C6 -83°; C6-C7-C8-C9 177° | 0.00 |
| 2 | C1-C2-O4-C5 -36°; C2-O4-C5-C6 153°; C6-C7-C8-C9 179° | 2.37 |
| 3 | C1-C2-O4-C5 -39°; C2-O4-C5-C6 155°; C6-C7-C8-C9 -180° | 2.41 |
| 4 | C1-C2-O4-C5 -179°; C2-O4-C5-C6 44°; C6-C7-C8-C9 -5° | 4.58 |
| 5 | C1-C2-O4-C5 -34°; C2-O4-C5-C6 154°; C6-C7-C8-C9 6° | 7.27 |

CC(=O)Oc1cc(C(F)(F)F)nc(C2CC2)n1

| conformer | shape | energy above the lowest (kcal/mol) |
| --- | --- | --- |
| 1 | C1-C2-O4-C5 -177°; C2-O4-C5-C6 48°; C6-C7-C8-F9 0°; N12-C13-C14-C15 -35° | 0.00 |
| 2 | C1-C2-O4-C5 178°; C2-O4-C5-C6 -46°; C6-C7-C8-F9 -3°; N12-C13-C14-C15 146° | 0.06 |
| 3 | C1-C2-O4-C5 -44°; C2-O4-C5-C6 161°; C6-C7-C8-F9 120°; N12-C13-C14-C15 147° | 2.67 |

CC(=O)Oc1cc(Cl)nc(C(N)=O)n1

| conformer | shape | energy above the lowest (kcal/mol) |
| --- | --- | --- |
| 1 | C1-C2-O4-C5 180°; C2-O4-C5-C6 -44°; N9-C10-C11-N12 0°; C10-C11-N12-H19 -1° | 0.00 |
| 2 | C1-C2-O4-C5 -177°; C2-O4-C5-C6 42°; N9-C10-C11-N12 180°; C10-C11-N12-H19 1° | 0.49 |
| 3 | C1-C2-O4-C5 173°; C2-O4-C5-C6 121°; N9-C10-C11-N12 -176°; C10-C11-N12-H19 2° | 0.73 |
| 4 | C1-C2-O4-C5 41°; C2-O4-C5-C6 -165°; N9-C10-C11-N12 -7°; C10-C11-N12-H19 178° | 1.32 |